Computed positions (Å), relaxed positions (Å), forces (eV/Å, ±0.009) and work on the way back, half of force times distance (eV), distorted molecules. Atoms in the order of the SMILES, hydrogens last

C=C[C@H](O/C=C\CC(C)=O)P(C)C

30
positions, relaxed positions, forces, work
C 0.169 -2.894 -1.168 0.193 -2.887 -1.174 0.344 -0.132 -0.946 0.007
C 0.131 -2.849 0.144 0.160 -2.851 0.156 0.286 -0.506 1.354 0.013
C -0.021 -1.611 0.968 -0.020 -1.606 0.967 -0.618 -0.205 0.051 -0.001
O -0.383 -0.506 0.155 -0.364 -0.481 0.163 0.552 0.520 -0.042 0.012
C -1.677 -0.452 -0.251 -1.664 -0.451 -0.252 -0.237 -1.073 1.042 -0.003
C -2.063 0.307 -1.262 -2.059 0.319 -1.265 -0.207 0.257 -0.447 0.002
C -1.175 1.165 -2.079 -1.133 1.177 -2.076 1.882 -0.033 0.707 0.040
C -1.227 2.615 -1.607 -1.214 2.621 -1.607 2.034 -1.626 1.968 0.008
C -0.476 2.975 -0.346 -0.481 2.948 -0.332 -0.661 -2.695 1.147 0.046
O -1.800 3.461 -2.176 -1.848 3.449 -2.221 -2.125 2.234 -2.285 0.089
P 1.538 -1.284 1.963 1.526 -1.265 1.949 -0.446 0.236 -0.323 0.007
C 1.005 0.307 2.725 1.023 0.315 2.733 1.213 0.468 1.021 0.017
C 2.591 -0.646 0.604 2.592 -0.624 0.601 0.218 0.508 0.434 0.005
H 0.369 -3.810 -1.703 0.342 -3.819 -1.699 -0.133 -0.108 0.086 0.002
H 0.092 -2.005 -1.761 0.064 -1.989 -1.763 -0.166 0.321 -0.161 0.005
H 0.280 -3.759 0.733 0.290 -3.760 0.732 -0.100 0.210 -0.201 -0.001
H -0.842 -1.773 1.695 -0.810 -1.768 1.711 0.340 0.010 -0.026 0.005
H -2.357 -1.093 0.347 -2.350 -1.074 0.310 0.285 0.555 -0.556 0.017
H -3.096 0.358 -1.500 -3.115 0.339 -1.494 -0.782 -0.145 0.027 0.009
H -1.379 1.174 -3.122 -1.414 1.156 -3.128 -0.651 -0.136 -0.834 0.015
H -0.129 0.775 -1.988 -0.110 0.816 -1.961 -0.648 0.463 0.131 0.005
H -0.733 3.949 -0.007 -0.735 3.950 -0.001 -0.113 0.723 0.113 0.001
H 0.584 2.860 -0.529 0.593 2.883 -0.516 0.289 0.034 0.115 0.002
H -0.783 2.190 0.448 -0.719 2.215 0.437 0.688 1.251 -1.043 0.043
H 0.234 0.108 3.479 0.238 0.128 3.464 0.063 0.080 -0.250 0.003
H 1.882 0.764 3.290 1.880 0.730 3.263 -0.978 -0.657 -0.679 0.021
H 0.673 1.053 2.007 0.671 1.037 1.998 -0.163 -0.111 -0.104 0.002
H 2.133 0.187 0.080 2.114 0.193 0.064 -0.162 0.049 -0.047 0.002
H 3.521 -0.288 1.051 3.527 -0.273 1.036 -0.017 -0.031 -0.004 0.000
H 2.849 -1.410 -0.106 2.821 -1.429 -0.095 0.010 -0.461 -0.251 0.003

Sum of the work: 0.377 eV. Energy above the relaxed shape: 0.380 eV

NCCC(=O)CCO

19
positions, relaxed positions, forces, work
N -0.061 1.106 -2.607 -0.161 1.079 -2.557 -1.653 -0.948 1.288 0.128
C 1.083 0.248 -2.142 0.919 0.183 -2.153 -8.881 -3.826 2.389 0.839
C 1.184 0.366 -0.662 1.168 0.313 -0.663 1.212 -3.653 -0.929 0.088
C -0.044 -0.154 0.122 0.004 -0.148 0.180 12.227 6.311 4.465 0.442
O -0.903 -0.712 -0.249 -0.968 -0.691 -0.314 -10.724 -6.579 -5.508 0.458
C 0.142 0.035 1.625 0.106 0.076 1.669 12.877 5.648 -4.533 -0.216
C -0.893 -0.177 2.254 -1.138 -0.368 2.416 -20.022 -5.560 12.675 4.010
O -1.459 -1.775 2.344 -1.359 -1.758 2.300 1.531 1.710 -1.492 0.124
H -0.922 0.609 -2.267 -1.044 0.685 -2.257 0.933 0.935 -0.408 -0.023
H -0.219 1.172 -3.608 -0.199 1.150 -3.564 0.652 -0.275 0.062 0.011
H 1.754 0.516 -2.730 1.824 0.480 -2.683 6.960 2.106 -4.167 0.108
H 0.813 -0.868 -2.364 0.726 -0.867 -2.394 0.710 1.622 0.203 -0.033
H 2.052 -0.403 -0.435 2.039 -0.275 -0.356 -1.417 1.788 0.392 0.139
H 1.388 1.345 -0.428 1.386 1.352 -0.409 0.795 2.120 1.111 0.017
H 0.357 1.243 1.862 0.307 1.136 1.843 -0.185 -2.665 -0.901 0.156
H 1.039 -0.452 2.167 0.980 -0.471 2.034 -0.951 0.455 -1.541 0.126
H -1.111 -0.259 3.476 -1.023 -0.159 3.478 1.932 1.333 -2.901 0.149
H -2.146 0.215 2.068 -2.002 0.195 2.054 4.178 -0.236 -0.557 0.307
H -1.585 -1.928 1.395 -1.562 -1.914 1.374 -0.172 -0.285 0.350 -0.008

Sum of the work: 6.822 eV. Energy above the relaxed shape: 6.575 eV

CC(=O)NC/C(=N\O)NC(C)=O

23
positions, relaxed positions, forces, work
C 0.105 2.543 -1.619 0.174 2.635 -1.592 7.794 5.976 0.640 0.552
C 0.987 1.394 -1.362 0.840 1.314 -1.296 -14.651 -1.349 -0.443 1.116
O 1.970 1.272 -0.866 2.005 1.227 -0.948 10.717 -0.763 2.938 0.084
N -0.022 0.388 -1.346 0.063 0.214 -1.491 10.765 -5.658 -2.258 1.113
C 0.496 -1.225 -1.327 0.573 -1.091 -1.156 10.025 16.310 10.182 2.349
C 0.767 -1.202 0.450 0.743 -1.309 0.326 2.456 -4.404 -3.411 0.418
N 1.831 -2.095 0.837 1.658 -2.012 0.873 -6.970 6.003 1.965 0.887
O 2.535 -2.435 -0.236 2.511 -2.576 -0.081 3.202 -3.206 0.992 0.264
N -0.150 -0.547 1.302 -0.101 -0.661 1.241 -0.115 -1.466 -6.268 0.272
C -1.512 -0.422 1.083 -1.452 -0.491 1.091 1.226 -3.050 -0.271 0.141
C -2.208 -0.171 2.351 -2.129 0.118 2.291 3.551 5.853 -0.012 0.986
O -2.047 -0.721 0.012 -2.047 -0.772 0.066 0.268 1.016 1.357 0.011
H 0.584 2.841 -2.575 0.430 2.931 -2.608 -1.411 0.825 0.005 0.146
H -0.861 2.683 -1.436 -0.910 2.583 -1.509 -4.140 -0.981 -0.155 0.156
H 0.489 3.451 -0.812 0.565 3.384 -0.911 -0.419 -2.110 -2.197 0.164
H -0.905 0.319 -1.291 -0.937 0.315 -1.516 -7.993 0.842 -0.058 0.133
H -0.139 -1.752 -1.498 -0.107 -1.841 -1.553 -12.839 -10.883 -4.015 0.389
H 1.453 -1.219 -1.643 1.550 -1.224 -1.610 2.524 -0.456 -1.723 0.095
H 3.111 -3.024 0.396 3.178 -2.995 0.468 -0.514 1.127 -3.059 -0.111
H 0.229 -0.531 2.130 0.283 -0.569 2.167 1.622 0.639 5.907 0.141
H -3.128 0.071 2.118 -3.202 0.084 2.139 -5.169 -0.044 -0.498 0.186
H -1.961 -0.475 3.326 -1.871 -0.417 3.203 0.365 -1.343 0.640 -0.062
H -1.918 1.081 2.503 -1.814 1.155 2.405 -0.292 -2.878 -0.256 -0.109

Sum of the work: 9.322 eV. Energy above the relaxed shape: 9.849 eV